**Isomers (computed, isolated molecules, 298.15 K)**

C8H17NO (±0.009 eV)

isomer: ΔH relative to the lowest isomer listed (eV)
- CC[C@@H]1CO[C@@H](N(C)C)C1: 0.000
- CC[C@@H]1CO[C@H](N(C)C)C1: 0.014

C4H11O2PSi (±0.016 eV)

- CP(C)CO[SiH2]C=O: 0.493
- CP(C)C[SiH2]C(=O)O: 0.000

C10H14ClNS (±0.01 eV)

- N#C[C@@H]1CCC[C@@H]2CCS[C@H](Cl)[C@@H]21: 0.000
- N#C[C@@H]1CCC[C@@H]2CCS[C@H](Cl)[C@H]21: 0.027
- N#C[C@@H]1CCC[C@H]2CCS[C@@H](Cl)[C@@H]21: 0.095
- N#C[C@@H]1CCC[C@@H]2CCS[C@@H](Cl)[C@@H]21: 0.101

C5H9NOS (±0.008 eV)

- CS/C=C\[C@@H](N)C=O: 0.000
- CS/C=C/[C@@H](N)C=O: 0.048